Conformers of CN(C)[C@@]1(NO)C[C@H](N(O)Cc2cccnc2)SCCS1 (calculated, gas phase, atoms numbered as in the SMILES, hydrogens last, from a machine-learned potential, ±0.4 kJ/mol):

conformer: shape | energy above the lowest (kJ/mol)
1: C1-N2-C4-N5 176°; N2-C4-N5-O6 -46°; C4-N5-O6-H29 23°; C7-C8-N9-O10 164°; C8-N9-O10-H33 -112°; hydrogen bond O6-H···N2 2.06 Å | 0.0
2: C1-N2-C4-N5 85°; N2-C4-N5-O6 -48°; C4-N5-O6-H29 -101°; C7-C8-N9-O10 171°; C8-N9-O10-H33 61° | 1.5
3: C1-N2-C4-N5 41°; N2-C4-N5-O6 68°; C4-N5-O6-H29 112°; C7-C8-N9-O10 -71°; C8-N9-O10-H33 118° | 1.7
4: C1-N2-C4-N5 86°; N2-C4-N5-O6 -68°; C4-N5-O6-H29 120°; C7-C8-N9-O10 47°; C8-N9-O10-H33 -95° | 6.4